## Computed reaction thermochemistry (gas phase, 298.15 K, ±0.6 kcal/mol)

reaction: type | reaction enthalpy (kcal/mol) | ΔG (kcal/mol)
COC1C=CCCC1 + hydrogen chloride (Cl) ⇌ COC1CCCC(Cl)C1: addition of hydrogen chloride to the C=C bond | -17.7 | -6.6
COC1CCC=CC1S + hydrogen ([H][H]) ⇌ COC1CCCCC1S: hydrogenation of the C=C bond | -29.2 | -20.2
COCC1C=CCCC1 + hydrogen bromide (Br) ⇌ COCC1CCCCC1Br: addition of hydrogen bromide to the C=C bond | -19.0 | -7.5